Vibrations, calculated (isolated molecules, harmonic):

O=CC[C@@H](Cc1ccc([N+](=O)[O-])cc1)[C@@H]1CO1, C12H13NO4

Frequencies (harmonic, cm-1): 22, 31, 43, 60, 71, 90, 129, 139, 166, 198, 240, 253, 302, 333, 366, 393, 419, 448, 478, 529, 544, 641, 649, 686, 711, 725, 766, 816, 825, 854, 867, 875, 883, 908, 922, 964, 981, 986, 1002, 1036, 1082, 1097, 1114, 1132, 1134, 1150, 1163, 1176, 1198, 1210, 1235, 1247, 1281, 1298, 1332, 1334, 1347, 1370, 1386, 1397, 1420, 1448, 1451, 1466, 1494, 1534, 1535, 1584, 1650, 1655, 1776, 2938, 3018, 3037, 3054, 3064, 3102, 3104, 3114, 3181, 3184, 3210, 3233, 3234
Zero-point energy: 148.0 kcal/mol
Entropy at 298.15 K (vibrations below 60 cm^-1 counted as 60): 535.4 J/(mol K)
Rotational constants (GHz): 0.912, 0.230, 0.206

O=CC[C@@H](Cc1ccccc1)[C@@H]1CO1, C12H14O2

Frequencies (harmonic, cm-1): 30, 46, 68, 76, 110, 134, 157, 196, 252, 277, 321, 363, 412, 447, 459, 534, 588, 628, 705, 713, 755, 770, 800, 820, 863, 864, 885, 925, 952, 959, 981, 990, 1006, 1018, 1043, 1050, 1094, 1103, 1132, 1152, 1168, 1174, 1187, 1199, 1207, 1235, 1264, 1278, 1290, 1329, 1346, 1358, 1380, 1398, 1425, 1447, 1462, 1486, 1501, 1533, 1534, 1632, 1654, 1777, 2923, 3022, 3033, 3042, 3061, 3108, 3112, 3153, 3165, 3173, 3186, 3194, 3204, 3207
Zero-point energy: 146.6 kcal/mol
Entropy at 298.15 K (vibrations below 60 cm^-1 counted as 60): 480.1 J/(mol K)
Rotational constants (GHz): 1.275, 0.420, 0.353

O=CC[C@@H](Cc1ccccc1)[C@H]1CO1, C12H14O2

Frequencies (harmonic, cm-1): 37, 49, 63, 92, 104, 139, 172, 196, 220, 284, 319, 372, 414, 462, 479, 512, 627, 630, 692, 711, 718, 775, 794, 837, 865, 876, 891, 936, 942, 957, 992, 997, 1008, 1017, 1036, 1052, 1084, 1096, 1119, 1149, 1161, 1173, 1187, 1201, 1228, 1238, 1238, 1270, 1296, 1322, 1340, 1365, 1369, 1396, 1421, 1452, 1469, 1488, 1493, 1533, 1538, 1631, 1653, 1781, 2924, 3016, 3041, 3052, 3064, 3096, 3114, 3122, 3166, 3172, 3185, 3195, 3207, 3221
Zero-point energy: 146.6 kcal/mol
Entropy at 298.15 K (vibrations below 60 cm^-1 counted as 60): 478.8 J/(mol K)
Rotational constants (GHz): 1.191, 0.441, 0.364

O=CC[C@@H](Cc1ccccc1)CC1CC1, C14H18O

Frequencies (harmonic, cm-1): 27, 48, 49, 57, 76, 111, 146, 160, 179, 227, 261, 325, 348, 390, 411, 413, 451, 504, 604, 629, 702, 711, 713, 759, 782, 806, 827, 844, 847, 860, 887, 924, 947, 949, 960, 988, 1003, 1005, 1018, 1043, 1050, 1059, 1076, 1092, 1121, 1130, 1141, 1152, 1172, 1199, 1203, 1204, 1227, 1234, 1249, 1282, 1314, 1323, 1340, 1348, 1363, 1385, 1406, 1421, 1430, 1453, 1472, 1485, 1487, 1496, 1519, 1533, 1632, 1654, 1779, 2918, 3003, 3008, 3024, 3039, 3049, 3072, 3090, 3138, 3144, 3150, 3167, 3168, 3185, 3194, 3207, 3224, 3238
Zero-point energy: 179.3 kcal/mol
Entropy at 298.15 K (vibrations below 60 cm^-1 counted as 60): 513.4 J/(mol K)
Rotational constants (GHz): 0.841, 0.344, 0.280